Geometry, calculated (gas phase, Å, at the energy minimum)

O=C(c1cc2c(cn1)CCC2)[C@@H]1C[C@H]2CC[C@H]21, C15H17NO

Rotational constants (GHz): 1.284, 0.240, 0.210

34
C15H17NO
C -0.7355 -0.2506 -0.2775
H 2.5691 2.1746 -0.3691
C -3.0305 -1.5185 3.5776
C 3.1221 1.3979 -0.8949
H -0.1568 1.4435 2.4415
C 0.9251 0.6207 -2.0158
H 3.9625 1.0822 -0.2786
H -3.0565 0.6606 3.6911
C -2.2365 -1.0211 1.3924
H -4.3024 -1.3474 1.8109
C 2.2956 0.2070 -1.3914
H 2.2939 -0.7154 -0.8151
H -3.9189 -1.5510 4.2041
C -3.3362 -1.7752 2.0906
H -2.1644 -1.8057 -0.6338
C -0.1984 -0.3145 -1.6802
H 3.0959 2.5577 -2.8094
C -1.6600 -0.0948 2.2598
H -2.3391 -2.2821 3.9352
C -2.3261 -0.1487 3.6088
H -1.6296 -0.0458 4.4389
H 1.1698 -0.4191 -3.9078
H 0.6480 1.6282 -1.7075
C 1.5201 0.4953 -3.4325
C -1.7712 -1.1098 0.0934
H 4.6363 1.7513 -2.5006
O -0.6527 -1.1203 -2.4683
N -0.1732 0.6430 0.5445
C 2.9205 0.3463 -2.8209
C 3.5607 1.6818 -2.3572
C -0.6338 0.7149 1.7970
H 1.3663 1.3364 -4.1076
H 3.5956 -0.3892 -3.2497
H -3.3597 -2.8321 1.8320

O=C(c1cc2ccncc2o1)[C@@H]1CC[C@@H]2SNC[C@@H]21, C14H14N2O2S

Rotational constants (GHz): 0.820, 0.178, 0.168

33
C14H14N2O2S
H 1.2450 -1.9812 4.9002
H -1.5441 3.3250 -0.9189
C -1.1344 2.3016 -2.8234
O -2.0355 1.2029 1.2000
S -2.1956 -0.0989 -3.7814
C 0.0250 0.1637 1.4611
C 1.9394 -0.8171 1.7955
C 1.1784 -1.0327 2.9438
H -0.9388 -0.3092 3.3389
C -1.5693 2.3311 -1.3610
C -0.7826 0.8300 -3.0851
H 0.4073 1.8240 -0.6593
H 0.0763 0.7241 -3.7444
H 3.5552 -2.7988 4.5336
H -2.5833 1.9460 -1.2533
C -0.5184 0.1786 -1.6983
H -0.2427 2.9167 -2.9598
C -0.0752 -0.3797 2.7021
H -1.3089 -2.0574 -3.1019
H -2.4908 -0.4217 -1.0023
N 3.7774 -2.0051 2.6494
H -1.8998 2.6716 -3.5044
O 1.2443 -0.0868 0.8804
C 1.7638 -1.7702 3.9769
C 3.2308 -1.3054 1.6617
H 0.4590 -0.3001 -1.6768
C -1.6130 -0.8836 -1.4561
C 3.0544 -2.2233 3.7673
H 3.8209 -1.1343 0.7714
C -0.9636 0.9478 0.6902
C -0.5861 1.3685 -0.7068
N -2.0285 -1.4427 -2.7383
H -1.2663 -1.6835 -0.8008

O=C(c1cc[nH]c1)N1CCCS[C@@H](CCCc2nc[nH]n2)C1, C15H21N5OS

Rotational constants (GHz): 0.351, 0.254, 0.172

43
C15H21N5OS
H 3.3356 -1.0050 -2.0660
H 2.4202 2.8045 3.2142
C -2.0699 0.3071 0.1281
H -1.3793 2.2550 1.3467
C 2.5064 0.8832 -0.0616
C 1.3453 1.7355 -0.5641
H -1.4415 -0.2253 2.2115
C -2.2156 -0.1631 1.4661
N -4.1587 -0.3687 0.4177
H 2.1551 -2.9826 -2.7461
O -0.6430 0.3245 -1.7336
C 0.4765 2.3443 2.4160
H 3.0409 -1.1505 0.3413
N 0.0787 1.4670 0.0997
C 0.4222 -2.7385 -1.5970
C -0.8382 0.7105 -0.5892
S 2.9178 1.1406 1.7053
H 3.3856 1.1905 -0.6335
H -0.2349 3.4256 0.7111
C -3.5161 -0.5748 1.6139
H 0.0758 3.1141 3.0822
H -2.5662 -2.9338 -2.5777
C 2.3210 -1.1084 -1.6738
H -3.5790 0.3788 -1.5029
H 1.3230 -0.8738 0.2266
H 1.2125 1.5408 -1.6272
H -5.1335 -0.5340 0.2525
N -0.1768 -2.6926 -0.4157
C 1.9731 2.5819 2.2449
H -2.1872 -2.6774 -0.0411
H -4.0334 -0.9889 2.4603
H 0.3260 1.3779 2.8990
H 1.6580 -0.5150 -2.3048
H 2.4190 -3.1635 -1.0106
C -3.2892 0.1604 -0.4909
H 2.1711 3.4435 1.6055
C 2.2785 -0.6157 -0.2324
N -0.4304 -2.8559 -2.6564
C -1.6140 -2.8648 -2.0813
C 1.8943 -2.5805 -1.7691
N -1.4832 -2.7826 -0.7504
C -0.3273 2.4157 1.1287
H 1.5807 2.7940 -0.4458

O=C(c1cc[nH]n1)N(C1CCC1)[C@@H](O)[C@@H]1CCCc2ccnnc21, C17H21N5O2

Rotational constants (GHz): 0.395, 0.195, 0.165

45
C17H21N5O2
O -1.5269 2.0263 -1.3055
H 0.4936 6.0296 0.9486
H -1.8642 -1.3804 0.2656
C 1.6787 -3.3969 -0.9402
H -0.0349 4.7049 3.0482
H -0.6898 -1.7679 -1.8541
O -1.2530 -0.6468 2.4193
N -0.1257 4.3614 2.1105
N -1.1818 0.5448 0.3739
H -1.0494 -1.5703 2.1973
C -1.8498 -0.5081 -0.3798
C 3.1224 -0.0866 0.1238
H 3.7867 0.6693 -0.2939
C 0.9062 -1.8000 0.6211
H 3.6953 -1.6732 -1.2514
H -3.2293 -0.9238 -3.0977
C 1.8256 0.5501 0.6007
H -1.0154 -0.0829 -2.3577
C -2.8749 -1.2138 -2.1127
C 0.1300 5.0178 0.9539
N 0.0309 -2.6850 1.1070
H -0.1333 4.3081 -1.1193
H -4.0883 -0.6352 -0.2808
H -3.4441 0.7158 -1.2514
H 0.5756 -5.2506 -0.7834
H 2.0194 1.3899 1.2688
H -0.2851 1.0799 2.1472
C -0.4647 0.1630 1.6016
H 2.3933 -0.6411 -1.8168
C -1.3869 -0.9328 -1.7927
C -1.1390 1.7943 -0.1644
C 1.7890 -2.1223 -0.4237
C 0.9264 -0.4561 1.3182
H 1.3437 -0.6394 2.3143
C -3.2778 -0.3050 -0.9265
H 1.3021 0.9526 -0.2705
C -0.1786 4.1455 -0.0591
H -3.1346 -2.2552 -1.9302
N -0.5787 3.1166 1.9213
H 2.3248 -3.7313 -1.7411
C 0.7151 -4.2465 -0.4092
H 3.6457 -0.5518 0.9632
C 2.8021 -1.1361 -0.9307
C -0.6117 2.9718 0.5961
N -0.0883 -3.9027 0.5923

O=C(c1cc[nH]n1)N(C1CCC1)[C@@H](O)[C@H]1CCCc2ccnnc21, C17H21N5O2

Rotational constants (GHz): 0.312, 0.189, 0.152

45
C17H21N5O2
O 1.0448 -1.6008 -2.6806
H 2.1551 0.9057 2.4238
H 1.3636 -4.7654 0.7294
H -0.7874 2.4123 -5.1568
C -1.0492 3.2102 3.1391
C 1.8083 -2.7385 0.0124
C 0.1519 0.8321 -3.8766
H -2.9985 3.4170 4.0520
H 1.0909 3.4576 1.1448
H -2.4471 -0.6849 1.2717
H 2.3883 -2.3175 -0.8036
H 0.8930 1.3870 -0.3129
H 2.2167 -2.4241 0.9727
N -2.8624 1.6544 3.0390
O -2.0678 -1.2209 0.5543
C -0.8057 1.6856 -4.3649
H -0.2374 -2.6318 0.7283
H 0.1658 -0.6772 1.8057
H 0.4031 -3.7749 -2.0076
C 0.2923 -2.5313 -0.2158
C -0.4934 0.1293 -2.8361
C 0.1523 -0.9965 -2.0964
C 1.5539 -4.2482 -0.2096
N -0.2489 -1.3316 -0.8402
H 1.6107 3.2789 2.8087
H 1.7724 -0.0674 0.1169
C -0.8571 1.1696 1.9592
H 1.1622 0.6978 -4.2142
H 2.9047 1.8482 1.1451
C 1.1391 2.7513 1.9788
C -2.3420 2.8056 3.4492
C 1.9450 1.5343 1.5543
H 2.3018 -4.7970 -0.7748
C -0.1111 0.1397 1.1301
N -1.7620 0.5154 -2.6996
C 1.1608 0.7341 0.5259
N -1.9239 1.4583 -3.6351
C 0.2383 -3.8885 -0.9413
H -2.8247 1.8871 -3.7369
C -1.0168 -0.4574 0.0263
N -2.1072 0.8477 2.3037
H -1.3983 0.3608 -0.5797
H -0.6685 4.1558 3.5019
C -0.2652 2.3796 2.3647
H -0.6404 -4.5010 -0.7552

O=C(c1ccc([C@@H](O)c2ccccn2)cc1)c1nccs1, C16H12N2O2S

Rotational constants (GHz): 0.747, 0.115, 0.109

33
C16H12N2O2S
N -2.3101 3.3243 -1.2243
C 1.7114 -3.7911 0.9497
H 4.1986 -3.2855 2.8907
C -3.0574 4.0208 -0.3596
H 1.9021 1.0266 -0.7202
H -3.3519 4.7552 1.6311
C 0.5782 -3.3912 0.0665
C 1.1269 0.2725 -0.7777
C 3.2319 -5.1260 2.2489
C 0.3932 -1.9885 -0.3858
O -0.1966 -4.2719 -0.2668
C -2.7153 4.1843 0.9719
H 3.7911 -5.9008 2.7444
C -0.3877 1.9945 -1.8276
H -2.0242 -0.1569 -1.9232
H 2.3269 -1.2366 0.1671
C -0.8347 -1.6751 -0.9836
C -1.5410 3.5936 1.4303
S 1.9109 -5.4832 1.2359
H 0.5704 2.5132 -1.9519
C -1.0803 -0.3984 -1.4552
C 3.4314 -3.7749 2.3130
H 0.1446 2.3802 0.8635
H -1.5816 -2.4510 -1.0680
C -0.7651 2.8678 0.5430
O -1.0739 1.9761 -3.0501
H -1.8482 2.5464 -2.9196
H -1.2420 3.6938 2.4639
N 2.5658 -3.0222 1.5725
C -1.1899 2.7608 -0.7810
C 1.3772 -1.0049 -0.2865
H -3.9616 4.4593 -0.7596
C -0.0990 0.5889 -1.3513